**Calculated proton affinities (gas phase, 298.15 K, ±0.4 kcal/mol)**

**CCSCC(=O)O**

ion formed: atom, proton affinity (kcal/mol)
- CC[SH+]CC(=O)O: S, 200.3
- CCSCC(O)=[OH+]: O, 197.5

**CCSCC(C)(C)C**

- CC[SH+]CC(C)(C)C: S, 207.6